**Interaction energies of O=[N+]([O-])C[SiH3] and c1cnc[nH]1, N···N, computed (isolated molecules, molecules kept rigid in the shapes that they have in contact, zero with the same shapes far apart, ±0.1 kcal/mol)**

distance (Å),interaction energy (kcal/mol)
2.60,-3.5
2.80,-6.8
3.00,-7.6
3.20,-7.2
3.40,-6.3
3.70,-5.0
4.00,-3.8
4.50,-2.5
5.00,-1.7
6.00,-0.9
7.00,-0.5
9.00,-0.2